**Conformers (calculated, isolated molecules, atoms numbered as in the SMILES, hydrogens last, machine-learned potential, ±0.1 kcal/mol)**

**CN(c1ccnnc1)[C@@H]1NC[C@@H]2CC[C@@H]2N1**

conformer  shape                                                                                         ΔE (kcal/mol)
1          C1-N2-C3-C4 -155°; C1-N2-C9-N10 73°; N2 on C9 equatorial; C13 on C12 axial; C14 on C15 axial  0.00
2          C1-N2-C3-C4 155°; C1-N2-C9-N10 51°; N2 on C9 equatorial; C13 on C12 axial; C14 on C15 axial   0.29
3          C1-N2-C3-C4 0°; C1-N2-C9-N10 68°; N2 on C9 equatorial; C13 on C12 axial; C14 on C15 axial     0.35
4          C1-N2-C3-C4 -6°; C1-N2-C9-N10 -91°; N2 on C9 equatorial; C13 on C12 axial; C14 on C15 axial   0.39
5          C1-N2-C3-C4 162°; C1-N2-C9-N10 46°                                                            1.87

**CN(c1ccnnc1)[C@@H]1NC[C@@H]2CC[C@H]2N1**

conformer  shape                                  ΔE (kcal/mol)
1          C1-N2-C3-C4 153°; C1-N2-C9-N10 49°     0.00
2          C1-N2-C3-C4 17°; C1-N2-C9-N10 74°      0.09
3          C1-N2-C3-C4 -22°; C1-N2-C9-N10 48°     0.15
4          C1-N2-C3-C4 -161°; C1-N2-C9-N10 74°    0.38
5          C1-N2-C3-C4 -174°; C1-N2-C9-N10 -138°  0.54

**CN(c1ccnnc1)[C@@H]1NC[C@H]2CC[C@@H]2N1**

conformer  shape                                                                                                  ΔE (kcal/mol)
1          C1-N2-C3-C4 155°; C1-N2-C9-N10 53°; N2 on C9 equatorial; C13 on C12 equatorial; C14 on C15 equatorial  0.00
2          C1-N2-C3-C4 -22°; C1-N2-C9-N10 52°; N2 on C9 equatorial; C13 on C12 equatorial; C14 on C15 equatorial  0.08
3          C1-N2-C3-C4 -2°; C1-N2-C9-N10 67°; N2 on C9 equatorial; C13 on C12 equatorial; C14 on C15 equatorial   0.11
4          C1-N2-C3-C4 5°; C1-N2-C9-N10 -141°; N2 on C9 equatorial; C13 on C12 equatorial; C14 on C15 equatorial  0.51
5          C1-N2-C3-C4 0°; C1-N2-C9-N10 118°; N2 on C9 equatorial; C13 on C12 equatorial; C14 on C15 equatorial   2.50

**CN(c1ccnnc1)[C@@H]1NC[C@H]2CC[C@H]2N1**

conformer  shape                                                                                        ΔE (kcal/mol)
1          C1-N2-C3-C4 -21°; C1-N2-C9-N10 49°                                                           0.00
2          C1-N2-C3-C4 19°; C1-N2-C9-N10 68°; N2 on C9 equatorial; C13 on C12 axial; C14 on C15 axial   0.20
3          C1-N2-C3-C4 -18°; C1-N2-C9-N10 54°; N2 on C9 equatorial; C13 on C12 axial; C14 on C15 axial  0.24
4          C1-N2-C3-C4 -2°; C1-N2-C9-N10 64°; N2 on C9 equatorial; C13 on C12 axial; C14 on C15 axial   0.32
5          C1-N2-C3-C4 5°; C1-N2-C9-N10 -142°                                                           0.63

**CN(c1ccnnc1)c1ccc2ccccc2c1**

conformer  shape                                ΔE (kcal/mol)
1          C1-N2-C3-C4 2°; C1-N2-C9-C10 65°     0.00
2          C1-N2-C3-C4 -2°; C1-N2-C9-C10 112°   0.09
3          C1-N2-C3-C4 176°; C1-N2-C9-C10 113°  0.25
4          C1-N2-C3-C4 -176°; C1-N2-C9-C10 62°  0.30
5          C1-N2-C3-C4 -169°; C1-N2-C9-C10 66°  0.70

**CN(c1ccnnn1)[C@@]1(C(=O)O)CCSCO1**

conformer  shape                                                                                                                                                 ΔE (kcal/mol)
1          C1-N2-C3-C4 -13°; C1-N2-C9-C10 150°; N2-C9-C10-O11 146°; C9-C10-O12-H23 -177°; N2 on C9 equatorial; C10 on C9 axial                                   0.00
2          C1-N2-C3-C4 166°; C1-N2-C9-C10 -96°; N2-C9-C10-O11 -131°; C9-C10-O12-H23 179°; N2 on C9 axial; C10 on C9 equatorial                                   1.51
3          C1-N2-C3-C4 -172°; C1-N2-C9-C10 -32°; N2-C9-C10-O11 108°; C9-C10-O12-H23 -3°; N2 on C9 equatorial; C10 on C9 axial; hydrogen bond O12-H···O17 2.12 Å  2.45
4          C1-N2-C3-C4 161°; C1-N2-C9-C10 155°; N2-C9-C10-O11 137°; C9-C10-O12-H23 5°; N2 on C9 equatorial; C10 on C9 axial                                      3.65